## Conformers (computed, gas phase, atoms numbered as in the SMILES, hydrogens last, ±0.4 kJ/mol)

### O=Cc1ccc2c(O)c[nH]c2c1

| conformer | shape | energy above the lowest (kJ/mol) |
| --- | --- | --- |
| 1 | O1-C2-C3-C4 -180°; C6-C7-O8-H16 1° | 0.0 |
| 2 | O1-C2-C3-C4 -180°; C6-C7-O8-H16 -180° | 0.2 |

### N[C@@H](Cl)[C@@]1(/C=N\O)CCNCO1

| conformer | shape | energy above the lowest (kJ/mol) |
| --- | --- | --- |
| 1 | H13-N1-C2-Cl3 -64°; N1-C2-C4-C5 60°; C2-C4-C5-N6 65°; C5-N6-O7-H17 -179° | 0.0 |
| 2 | H13-N1-C2-Cl3 -175°; N1-C2-C4-C5 178°; C2-C4-C5-N6 -70°; C5-N6-O7-H17 178°; C2 on C4 equatorial; C5 on C4 axial | 3.5 |
| 3 | H13-N1-C2-Cl3 65°; N1-C2-C4-C5 -58°; C2-C4-C5-N6 -96°; C5-N6-O7-H17 178°; C2 on C4 equatorial; C5 on C4 axial | 6.1 |
| 4 | H13-N1-C2-Cl3 -59°; N1-C2-C4-C5 169°; C2-C4-C5-N6 107°; C5-N6-O7-H17 -179°; C2 on C4 equatorial; C5 on C4 axial | 6.3 |
| 5 | H13-N1-C2-Cl3 -62°; N1-C2-C4-C5 176°; C2-C4-C5-N6 -71°; C5-N6-O7-H17 178°; C2 on C4 equatorial; C5 on C4 axial | 6.9 |

### N[C@@H](Cl)[C@]1(/C=N/O)CCNCO1

| conformer | shape | energy above the lowest (kJ/mol) |
| --- | --- | --- |
| 1 | H13-N1-C2-Cl3 -65°; N1-C2-C4-C5 -171°; C2-C4-C5-N6 -97°; C5-N6-O7-H17 -180°; C2 on C4 equatorial; C5 on C4 axial | 0.0 |
| 2 | H13-N1-C2-Cl3 -66°; N1-C2-C4-C5 -174°; C2-C4-C5-N6 127°; C5-N6-O7-H17 177°; C2 on C4 equatorial; C5 on C4 axial | 11.1 |
| 3 | H13-N1-C2-Cl3 -54°; N1-C2-C4-C5 59°; C2-C4-C5-N6 99°; C5-N6-O7-H17 -180°; C2 on C4 equatorial; C5 on C4 axial | 14.0 |
| 4 | H13-N1-C2-Cl3 176°; N1-C2-C4-C5 -63°; C2-C4-C5-N6 94°; C5-N6-O7-H17 -179°; C2 on C4 equatorial; C5 on C4 axial | 17.1 |
| 5 | H13-N1-C2-Cl3 -64°; N1-C2-C4-C5 -174°; C2-C4-C5-N6 142°; C5-N6-O7-H17 176° | 24.5 |

### N[C@@H](Cl)[C@]1(/C=N\O)CCNCO1

| conformer | shape | energy above the lowest (kJ/mol) |
| --- | --- | --- |
| 1 | H13-N1-C2-Cl3 66°; N1-C2-C4-C5 -178°; C2-C4-C5-N6 -66°; C5-N6-O7-H17 179°; C2 on C4 axial; C5 on C4 equatorial | 0.0 |
| 2 | H13-N1-C2-Cl3 -62°; N1-C2-C4-C5 -173°; C2-C4-C5-N6 -64°; C5-N6-O7-H17 178° | 5.6 |
| 3 | H13-N1-C2-Cl3 67°; N1-C2-C4-C5 -47°; C2-C4-C5-N6 -101°; C5-N6-O7-H17 179°; C2 on C4 equatorial; C5 on C4 axial | 9.5 |
| 4 | H13-N1-C2-Cl3 54°; N1-C2-C4-C5 -179°; C2-C4-C5-N6 100°; C5-N6-O7-H17 -178°; C2 on C4 equatorial; C5 on C4 axial | 10.7 |
| 5 | H13-N1-C2-Cl3 -57°; N1-C2-C4-C5 -179°; C2-C4-C5-N6 176°; C5-N6-O7-H17 -179° | 12.4 |